# Bond dissociation enthalpies of CN1CCC(CO)C1, computed (isolated molecules, 298.15 K, from a machine-learned potential, ±0.5 kcal/mol)

bond: radicals formed, bond dissociation enthalpy (kcal/mol)
- C-N: [CH3] (methyl radical) + OCC1CC[N]C1, 80.2
- C-C: CN1C[CH]CC1 + [CH2]O, 87.0
- C-O: [CH2]C1CCN(C)C1 + [OH] (hydroxyl radical), 97.1
- C-H: [CH2]N1CCC(CO)C1 + [H] (hydrogen atom), 94.2
- C-H: CN1[CH]CC(CO)C1 + [H] (hydrogen atom), 92.4
- C-H: CN1C[CH]C(CO)C1 + [H] (hydrogen atom), 98.4
- C-H: CN1CC[C](CO)C1 + [H] (hydrogen atom), 99.4
- C-H: CN1CCC([CH]O)C1 + [H] (hydrogen atom), 93.5
- O-H: CN1CCC(C[O])C1 + [H] (hydrogen atom), 106.5
- C-H: CN1[CH]C(CO)CC1 + [H] (hydrogen atom), 92.6